**Calculated geometry (isolated molecules, Å, at the energy minimum)**

21
C8H7N5O
H 2.44 0.45 0.74
H 2.55 -3.79 1.33
C -1.27 0.78 -0.51
C 2.01 -2.90 1.04
H -1.04 -1.91 -0.09
C 0.63 -0.60 0.28
C -1.56 2.21 -0.80
N -2.70 3.96 -1.40
C -0.01 -1.84 0.24
N -0.77 3.25 -0.68
C 2.64 -1.66 1.08
H 0.54 1.44 -0.02
C 0.69 -2.98 0.62
N -1.50 4.32 -1.06
C 1.95 -0.51 0.71
N -0.01 0.60 -0.08
H 3.67 -1.58 1.41
N -2.75 2.64 -1.24
O -2.14 -0.06 -0.68
H -3.58 2.10 -1.44
H 0.20 -3.94 0.58

Structure: O=C(Nc1ccccc1)c1nnn[nH]1

32
C13H11N5O2S
H 4.43 -3.18 0.92
H -0.36 -2.61 2.78
H 1.07 -4.90 2.65
S 0.71 -2.46 -2.76
H -2.24 4.70 1.46
N -0.66 1.29 -1.17
H -2.04 6.32 -0.39
C -1.87 4.38 0.50
N 2.52 -2.37 1.25
C 0.30 -3.25 -1.33
H -0.54 3.20 -2.91
C -0.18 -1.03 -1.00
N 0.28 -0.97 -2.24
C -0.91 3.53 -1.95
O -0.97 0.24 0.84
H -1.18 5.55 -2.59
C -1.76 5.29 -0.54
H 0.35 -1.23 1.88
H -1.60 2.34 1.14
H 0.42 -4.31 -1.17
N 1.45 -2.97 1.84
C -0.64 0.23 -0.33
H -0.33 1.09 -2.11
C 1.77 -4.23 2.17
C -1.51 3.04 0.34
C 0.18 -2.30 1.88
N 3.02 -4.50 1.86
C -1.27 4.86 -1.77
C 3.43 -3.33 1.30
C -0.18 -2.34 -0.43
O -0.65 -2.69 0.80
C -1.03 2.62 -0.90

Structure: O=C(Nc1ccccc1)c1nscc1OCn1cncn1